## Conformers of O=CC[C@@H](Br)C(F)F (calculated, isolated molecules, atoms numbered as in the SMILES, hydrogens last, from a machine-learned potential, ±0.1 kcal/mol)

conformer: shape, energy above the lowest (kcal/mol)
1: O1-C2-C3-C4 12°; C2-C3-C4-Br5 76°; C3-C4-C6-F7 65°, 0.00
2: O1-C2-C3-C4 0°; C2-C3-C4-Br5 170°; C3-C4-C6-F7 -58°, 0.67
3: O1-C2-C3-C4 -10°; C2-C3-C4-Br5 -67°; C3-C4-C6-F7 163°, 0.87
4: O1-C2-C3-C4 -18°; C2-C3-C4-Br5 150°; C3-C4-C6-F7 59°, 1.42
5: O1-C2-C3-C4 -144°; C2-C3-C4-Br5 64°; C3-C4-C6-F7 -52°, 1.48